# Deprotonation enthalpies (computed, isolated molecules, 298.15 K, from a machine-learned potential, ±1.8 kJ/mol)

## C#CCSCCC

| ion formed | atom | deprotonation enthalpy (kJ/mol) |
| --- | --- | --- |
| [C-]#CCSCCC | C | 1555 |

## C#CCSCCN

| ion formed | atom | deprotonation enthalpy (kJ/mol) |
| --- | --- | --- |
| [C-]#CCSCCN | C | 1545 |
| C#CCSCC[NH-] | N | 1615 |

## C#CCSCCO

| ion formed | atom | deprotonation enthalpy (kJ/mol) |
| --- | --- | --- |
| C#CCSCC[O-] | O | 1532 |
| [C-]#CCSCCO | C | 1534 |

## C#CCSCCl

| ion formed | atom | deprotonation enthalpy (kJ/mol) |
| --- | --- | --- |
| [C-]#CCSCCl | C | 1538 |